Bond strengths of FC1=CCC1, calculated (gas phase, 298.15 K, ±1.7 kJ/mol):

bond: radicals formed; bond dissociation enthalpy (kJ/mol)
C-H: FC1=CC[CH]1 + hydrogen atom ([H]); 385
C-H: FC1=C[CH]C1 + hydrogen atom ([H]); 395
C-H: FC1=[C]CC1 + hydrogen atom ([H]); 483
C-F: fluorine atom ([F]) + [C]1=CCC1; 535